Isomers of C7H13OPS (calculated, isolated molecules, 298.15 K, ±0.2 kcal/mol)

isomer: ΔH relative to the lowest isomer listed (kcal/mol)
C=C[C@H](S)O/C=C/P(C)C: 0.0
C=C[C@H](S)O/C=C\P(C)C: 1.2